Conformers (calculated, isolated molecules, atoms numbered as in the SMILES, hydrogens last, ±0.4 kJ/mol)

SCC1CCC1

| conformer | shape | ΔE (kJ/mol) |
| --- | --- | --- |
| 1 | H7-S1-C2-C3 -60°; S1-C2-C3-C4 174° | 0.00 |
| 2 | H7-S1-C2-C3 -63°; S1-C2-C3-C4 -170° | 1.11 |
| 3 | H7-S1-C2-C3 -73°; S1-C2-C3-C4 55° | 3.56 |
| 4 | H7-S1-C2-C3 -179°; S1-C2-C3-C4 -69° | 3.74 |
| 5 | H7-S1-C2-C3 -178°; S1-C2-C3-C4 -53° | 7.54 |

SC[C@H]1CO1

| conformer | shape | ΔE (kJ/mol) |
| --- | --- | --- |
| 1 | H6-S1-C2-C3 58°; S1-C2-C3-C4 -143° | 0.00 |
| 2 | H6-S1-C2-C3 -54°; S1-C2-C3-C4 -26° | 1.24 |
| 3 | H6-S1-C2-C3 68°; S1-C2-C3-C4 92° | 3.18 |
| 4 | H6-S1-C2-C3 165°; S1-C2-C3-C4 91° | 6.61 |
| 5 | H6-S1-C2-C3 -72°; S1-C2-C3-C4 -146° | 6.77 |

SCCl

| conformer | shape | ΔE (kJ/mol) |
| --- | --- | --- |
| 1 | H4-S1-C2-Cl3 -70° | 0.00 |
| 2 | H4-S1-C2-Cl3 178° | 9.12 |

SCOc1ccccc1

| conformer | shape | ΔE (kJ/mol) |
| --- | --- | --- |
| 1 | H10-S1-C2-O3 -73°; S1-C2-O3-C4 -76°; C2-O3-C4-C5 -178° | 0.00 |
| 2 | H10-S1-C2-O3 -74°; S1-C2-O3-C4 77°; C2-O3-C4-C5 -171° | 0.85 |
| 3 | H10-S1-C2-O3 72°; S1-C2-O3-C4 180°; C2-O3-C4-C5 -3° | 4.79 |
| 4 | H10-S1-C2-O3 -170°; S1-C2-O3-C4 -81°; C2-O3-C4-C5 7° | 11.67 |
| 5 | H10-S1-C2-O3 -72°; S1-C2-O3-C4 -177°; C2-O3-C4-C5 -86° | 14.19 |